# Computed reaction energies (isolated molecules, 298.15 K, machine-learned potential, ±3 kJ/mol)

| reaction | type | reaction enthalpy (kJ/mol) | Gibbs energy of reaction (kJ/mol) |
| --- | --- | --- | --- |
| CN(CCl)CC(=O)NCS + Cl (hydrogen chloride) = CN(C)CC(=O)NCS + ClCl (chlorine) | reverse of the chlorination of a saturated carbon | 136 | 135 |
| CN(C)CC(=O)O + NCS = CN(C)CC(=O)NCS + O (water) | reverse of the hydrolysis of the C(=O)-N bond | -34 | -28 |
| CC(=O)NCS + CN(C)C (trimethylamine) = CN(C)CC(=O)NCS + C (methane) | reverse of the exchange of groups with methane | -25 | -15 |
| CCN(C)C + O=CNCS = CN(C)CC(=O)NCS + C (methane) | reverse of the exchange of groups with methane | -49 | -38 |
| CN(C)C(Cl)C(=O)NCS + Cl (hydrogen chloride) = CN(C)CC(=O)NCS + ClCl (chlorine) | reverse of the chlorination of a saturated carbon | 128 | 126 |
| CN(C)CC(=O)O + NC[N+](=O)[O-] = CN(C)CC(=O)NC[N+](=O)[O-] + O (water) | reverse of the hydrolysis of the C(=O)-N bond | -32 | -24 |
| CN(C)CC(=O)NCN + 2 O (water) = CN(C)CC(=O)NC[N+](=O)[O-] + 3 [H][H] (hydrogen) | reverse of the reduction of the nitro group with hydrogen | 439 | 427 |
| CCN(C)C + O=CNC[N+](=O)[O-] = CN(C)CC(=O)NC[N+](=O)[O-] + C (methane) | reverse of the exchange of groups with methane | -55 | -43 |
| CC(=O)NC[N+](=O)[O-] + CN(C)C (trimethylamine) = CN(C)CC(=O)NC[N+](=O)[O-] + C (methane) | reverse of the exchange of groups with methane | -27 | -16 |
| CN(C)C(Cl)C(=O)NC[N+](=O)[O-] + Cl (hydrogen chloride) = CN(C)CC(=O)NC[N+](=O)[O-] + ClCl (chlorine) | reverse of the chlorination of a saturated carbon | 124 | 122 |
| CN(CCl)CC(=O)NC[N+](=O)[O-] + Cl (hydrogen chloride) = CN(C)CC(=O)NC[N+](=O)[O-] + ClCl (chlorine) | reverse of the chlorination of a saturated carbon | 133 | 131 |
| CN(C)C(Cl)NC(=O)CBr + Cl (hydrogen chloride) = CN(C)CNC(=O)CBr + ClCl (chlorine) | reverse of the chlorination of a saturated carbon | 135 | 134 |
| CN(C)CNC(=O)CN + Br (hydrogen bromide) = CN(C)CNC(=O)CBr + N (ammonia) | reverse of the exchange of bromine for amino | -10 | -13 |
| CBr (bromomethane) + CC(=O)NCN(C)C = CN(C)CNC(=O)CBr + C (methane) | reverse of the exchange of groups with methane | -12 | -3 |
| CN(C)CN + O=C(O)CBr = CN(C)CNC(=O)CBr + O (water) | reverse of the hydrolysis of the C(=O)-N bond | -43 | -36 |
| CN(C)CNC(=O)C(Cl)Br + Cl (hydrogen chloride) = CN(C)CNC(=O)CBr + ClCl (chlorine) | reverse of the chlorination of a saturated carbon | 95 | 93 |
| CN(C)CNC(=O)CCl + Br (hydrogen bromide) = CN(C)CNC(=O)CBr + Cl (hydrogen chloride) | reverse of the exchange of bromine for chlorine | -8 | -8 |
| CCBr (bromoethane) + CN(C)CNC=O = CN(C)CNC(=O)CBr + C (methane) | reverse of the exchange of groups with methane | -32 | -22 |
| CN(C)CNC(=O)C(Cl)C(=O)OO + Cl (hydrogen chloride) = CN(C)CNC(=O)CC(=O)OO + ClCl (chlorine) | reverse of the chlorination of a saturated carbon | 92 | 89 |
| CN(C)CN + O=C(O)CC(=O)OO = CN(C)CNC(=O)CC(=O)OO + O (water) | reverse of the hydrolysis of the C(=O)-N bond | -37 | -29 |
| CC(=O)NCN(C)C + CC(=O)OO (peracetic acid) = CN(C)CNC(=O)CC(=O)OO + C (methane) | reverse of the exchange of groups with methane | -2 | 13 |
| CN(C)CNC(=O)CC(=O)O + O (water) = CN(C)CNC(=O)CC(=O)OO + [H][H] (hydrogen) | reverse of the reduction of the hydroperoxide with hydrogen | 334 | 342 |
| CN(C)CNC(=O)CC(=O)O + CS(C)=O (dimethyl sulfoxide) = CN(C)CNC(=O)CC(=O)OO + CSC (dimethyl sulfide) | reverse of the oxidation of dimethyl sulfide by the hydroperoxide | 206 | 204 |
| CN(C)C(Cl)NC(=O)CC(=O)OO + Cl (hydrogen chloride) = CN(C)CNC(=O)CC(=O)OO + ClCl (chlorine) | reverse of the chlorination of a saturated carbon | 140 | 137 |
| CCC(=O)OO + CN(C)CNC=O = CN(C)CNC(=O)CC(=O)OO + C (methane) | reverse of the exchange of groups with methane | -30 | -18 |
| CN(C)CNC(=O)C(Cl)C(C)(C)C + Cl (hydrogen chloride) = CN(C)CNC(=O)CC(C)(C)C + ClCl (chlorine) | reverse of the chlorination of a saturated carbon | 122 | 119 |
| CC(C)C (isobutane) + CCC(=O)NCN(C)C = CN(C)CNC(=O)CC(C)(C)C + C (methane) | reverse of the exchange of groups with methane | -21 | -10 |
| CC(C)(C)CC(=O)O + CN(C)CN = CN(C)CNC(=O)CC(C)(C)C + O (water) | reverse of the hydrolysis of the C(=O)-N bond | -26 | -18 |
| CN(CCl)CNC(=O)CC(C)(C)C + Cl (hydrogen chloride) = CN(C)CNC(=O)CC(C)(C)C + ClCl (chlorine) | reverse of the chlorination of a saturated carbon | 147 | 145 |
| CC(=O)NCN(C)C + CC(F)(F)F = CN(C)CNC(=O)CC(F)(F)F + C (methane) | reverse of the exchange of groups with methane | 4 | 16 |
| CN(C)CNC(=O)C(Cl)C(F)(F)F + Cl (hydrogen chloride) = CN(C)CNC(=O)CC(F)(F)F + ClCl (chlorine) | reverse of the chlorination of a saturated carbon | 97 | 94 |
| CN(C)CN + O=C(O)CC(F)(F)F = CN(C)CNC(=O)CC(F)(F)F + O (water) | reverse of the hydrolysis of the C(=O)-N bond | -34 | -26 |
| CCC(=O)NCN(C)C + FC(F)F (fluoroform) = CN(C)CNC(=O)CC(F)(F)F + C (methane) | reverse of the exchange of groups with methane | -31 | -20 |
| CN(C)C(Cl)NC(=O)CC(F)(F)F + Cl (hydrogen chloride) = CN(C)CNC(=O)CC(F)(F)F + ClCl (chlorine) | reverse of the chlorination of a saturated carbon | 133 | 131 |